**Calculated geometry and vibrations (gas phase, Å, at the energy minimum)**

NC(=O)[C@H]1C[C@@H](c2ccccc2)OC1=O, C11H11NO3:

Vibrational wavenumbers, cm⁻¹: 21, 44, 50, 85, 125, 203, 233, 267, 302, 306, 408, 418, 430, 491, 516, 579, 604, 614, 625, 635, 663, 698, 710, 750, 773, 839, 847, 859, 932, 953, 988, 990, 1009, 1019, 1028, 1050, 1067, 1100, 1111, 1149, 1174, 1194, 1199, 1214, 1239, 1249, 1296, 1317, 1335, 1354, 1362, 1394, 1408, 1491, 1501, 1537, 1631, 1637, 1658, 1769, 1822, 3039, 3046, 3083, 3151, 3171, 3184, 3192, 3201, 3211, 3542, 3697
Zero-point energy: 543 kJ/mol
Entropy at 298.15 K (vibrations below 60 cm^-1 counted as 60): 469.2 J/(mol K)
Rotational constants (GHz): 1.443, 0.313, 0.295

26
NC(=O)[C@H]1C[C@@H](c2ccccc2)OC1=O
C -1.1474 -1.9345 1.5692
H -2.1484 -1.5728 1.7672
H -0.1109 -0.0468 -1.4242
H 1.8367 -0.8658 0.3780
H -1.3633 2.6432 -0.7564
C -0.2000 -1.0734 1.0245
C -0.8146 -3.2533 1.8619
C -0.5996 0.3200 0.6487
O 1.2602 3.1926 0.2547
C -0.8178 0.5470 -0.8459
O -0.3343 1.7429 -3.3564
C 0.5110 2.2628 0.1208
H 0.7382 -4.7336 1.8548
C -0.4937 2.0225 -0.9956
N 0.6381 3.5912 -2.4646
O 0.4537 1.2518 1.0043
H -1.5581 -3.9158 2.2816
H 2.4335 -3.2026 0.9052
C -0.0373 2.4227 -2.3939
H 1.0168 3.8438 -3.3596
H 1.0499 3.9643 -1.6229
C 1.0925 -1.5370 0.7847
C 1.4281 -2.8501 1.0871
H -1.4859 0.6122 1.2165
C 0.4744 -3.7120 1.6218
H -1.8218 0.2808 -1.1614

C1C[C@H]2ONC[C@@H]2N1, C5H10N2O:

Vibrational wavenumbers, cm⁻¹: 101, 139, 239, 353, 391, 520, 593, 618, 682, 785, 816, 876, 898, 919, 957, 960, 992, 1017, 1102, 1116, 1149, 1178, 1192, 1214, 1230, 1255, 1282, 1292, 1297, 1352, 1384, 1412, 1433, 1437, 1441, 1508, 1515, 1532, 2947, 2994, 3044, 3069, 3073, 3091, 3126, 3136, 3470, 3561
Zero-point energy: 417 kJ/mol
Entropy at 298.15 K (vibrations below 60 cm^-1 counted as 60): 342.0 J/(mol K)
Rotational constants (GHz): 4.199, 1.920, 1.415

18
C1C[C@H]2ONC[C@@H]2N1
H -1.5972 -1.4943 -0.2784
C -0.3572 0.1721 -0.8019
N -0.7727 2.3126 -0.1354
H 0.4597 0.3778 -1.5050
H 1.4775 -0.9858 1.5294
C 0.5673 -1.8680 -0.1217
H 1.3300 2.0428 0.0090
H -0.8036 -1.7098 -1.8477
C -0.6888 -1.3002 -0.8478
H 0.4806 2.2867 1.5536
O -1.3427 1.1667 -0.9051
H -0.6398 0.1085 1.2919
C 0.4349 1.8021 0.5798
H 1.2790 -2.2781 -0.8358
C 0.1858 0.3132 0.5930
N 1.2036 -0.7158 0.5966
H 0.2861 -2.6675 0.5653
H -1.5025 2.4368 0.5601

C/N=C(/Br)C[Si](C)(C)C, C6H14BrNSi:

Vibrational wavenumbers, cm⁻¹: 19, 66, 90, 106, 152, 154, 156, 181, 186, 214, 214, 227, 246, 302, 341, 375, 515, 627, 634, 680, 686, 708, 712, 728, 782, 826, 869, 876, 880, 947, 1088, 1124, 1143, 1168, 1198, 1290, 1292, 1300, 1429, 1454, 1456, 1458, 1462, 1469, 1471, 1476, 1496, 1512, 1724, 3027, 3027, 3028, 3030, 3048, 3104, 3110, 3110, 3110, 3112, 3113, 3114, 3124, 3126
Zero-point energy: 495 kJ/mol
Entropy at 298.15 K (vibrations below 60 cm^-1 counted as 60): 489.5 J/(mol K)
Rotational constants (GHz): 1.213, 0.635, 0.485

23
C/N=C(/Br)C[Si](C)(C)C
H -0.5030 1.2631 2.3314
Si -0.0718 -0.8011 -0.5514
H -2.1266 -2.1113 -1.0064
C 1.3311 -0.9398 0.6702
H 1.3035 0.0033 -2.4512
N 0.4034 2.5613 0.8723
C -1.2817 -2.2039 -0.3227
H -1.6742 -2.2310 0.6945
H -1.7833 0.9364 -0.9639
Br 0.1464 2.8206 -1.8242
C -0.1708 2.0107 -0.0955
H 0.0076 2.8730 2.8768
H -0.2166 -0.6784 -3.0193
C 0.5873 -0.8021 -2.2927
H -1.5579 0.6471 0.7607
H 1.9050 -1.8500 0.4893
H 0.9684 -0.9736 1.6983
H 1.2136 1.6417 2.5414
C -1.0334 0.7974 -0.1856
H -0.8007 -3.1631 -0.5194
H 1.0873 -1.7496 -2.5019
C 0.2532 2.0421 2.2193
H 2.0131 -0.0929 0.5799

Cn1nnnc1/C=C/[C@H]1COCSC1, C8H12N4OS:

Vibrational wavenumbers, cm⁻¹: 22, 50, 57, 80, 99, 140, 188, 206, 209, 278, 287, 355, 382, 413, 415, 443, 509, 594, 688, 705, 730, 738, 774, 829, 851, 859, 906, 955, 974, 1002, 1013, 1047, 1084, 1108, 1123, 1129, 1135, 1158, 1186, 1212, 1236, 1267, 1279, 1295, 1316, 1329, 1335, 1343, 1356, 1374, 1412, 1451, 1471, 1478, 1502, 1502, 1504, 1511, 1561, 1713, 2979, 3004, 3034, 3060, 3065, 3113, 3116, 3140, 3144, 3150, 3168, 3179
Zero-point energy: 546 kJ/mol
Entropy at 298.15 K (vibrations below 60 cm^-1 counted as 60): 488.8 J/(mol K)
Rotational constants (GHz): 1.762, 0.217, 0.215

26
Cn1nnnc1/C=C/[C@H]1COCSC1
H 0.5954 2.7840 -0.7776
C -0.1893 -4.1252 -0.8723
H -0.8148 -1.4379 -0.3820
H 0.0807 -5.1561 -1.0720
N 1.0444 -3.3898 -0.7025
H -1.5717 0.7873 0.0337
H -0.4933 1.9419 -1.8825
C -0.5821 1.2296 0.1654
H 0.4981 2.2356 1.7408
S -1.6553 3.6242 -0.6939
H -0.6476 1.0098 2.3144
O -1.4909 2.7731 1.8511
H -0.3219 4.3198 1.1694
C -1.3356 3.9196 1.0603
H -2.0596 4.6547 1.3991
C -0.3982 2.3390 -0.8735
C 0.4706 0.1847 -0.0088
C 0.2090 -1.0986 -0.2775
N 2.2371 -4.0069 -0.7891
C -0.4987 1.8013 1.5835
H -0.7867 -4.0729 0.0342
H -0.7542 -3.7261 -1.7110
H 1.5082 0.4899 0.0874
N 3.1332 -3.0989 -0.5874
N 2.5643 -1.8933 -0.3674
C 1.2589 -2.0889 -0.4418